(KBr)12 clusters by shape (±1.7 kJ/mol), calculated:

| shape | neighbours per atom | length × width × height (Å) | energy above the lowest of the shapes tried (kJ/mol) |
| --- | --- | --- | --- |
| stack of 2 rings of 12 atoms | 3.0 | 11.6 × 11.6 × 3.3 | 226 |
| hollow cage | 3.0 | 9.5 × 9.0 × 7.8 | 164 |
| stack of 4 rings of 6 atoms | 3.5 | 9.6 × 6.5 × 5.7 | 56 |
| stack of 3 rings of 8 atoms | 3.3 | 7.8 × 7.8 × 6.4 | 111 |
| block of 2 × 3 × 4 atoms | 3.8 | 9.7 × 6.5 × 3.4 | 0 |
| block of 2 × 2 × 6 atoms | 3.7 | 15.8 × 3.3 × 3.3 | 45 |

Lowest (Å):
K 0.172 0.160 0.264
Br -0.010 0.033 3.372
K 0.095 0.090 6.552
Br 0.081 0.122 9.699
Br -0.042 3.266 0.087
K 0.040 3.277 3.330
Br 0.001 3.279 6.525
K 0.092 3.280 9.729
K 0.169 6.373 0.253
Br -0.013 6.522 3.360
K 0.091 6.468 6.540
Br 0.062 6.438 9.686
Br 3.240 0.111 0.165
K 3.213 0.097 3.311
Br 3.317 0.042 6.488
K 3.148 0.182 9.595
K 3.227 3.270 0.124
Br 3.298 3.285 3.327
K 3.260 3.286 6.521
Br 3.361 3.290 9.763
Br 3.236 6.429 0.152
K 3.210 6.474 3.299
Br 3.314 6.530 6.480
K 3.130 6.397 9.589

(KF)2 clusters by shape (machine-learned potential, ±1.7 kJ/mol):

shape      neighbours per atom  length × width × height (Å)  energy above the lowest (kJ/mol)
flat ring  2.0                  2.5 × 2.4 × 0.0              0
chain      1.5                  7.0 × 0.0 × 0.0              113

Lowest (Å):
K (-0.28, 0.26, 0.71); F (-0.34, 2.36, -0.36); F (0.94, -0.48, -1.17); K (0.89, 1.62, -2.23)

(MgS)5 clusters by shape (from a machine-learned potential, ±1.7 kJ/mol):

| shape | neighbours per atom | length × width × height (Å) | energy above the lowest (kJ/mol) |
| --- | --- | --- | --- |
| flat ring | 2.0 | 7.3 × 7.0 × 0.1 | 212 |
| irregular | 2.8 | 4.9 × 3.7 × 3.6 | 0 |
| flat sheet | 2.6 | 9.2 × 3.0 × 0.0 | 157 |

Lowest (Å):
S 2.657 -0.088 0.747
Mg 0.785 -0.406 -0.718
S -3.666 0.988 0.619
Mg 0.973 -1.108 2.082
S -0.198 0.750 3.037
Mg -1.897 -0.187 1.567
S 0.192 1.950 -1.005
Mg 1.092 1.659 1.250
S -0.601 -1.935 0.476
Mg -2.080 1.926 -0.622

(RbF)24 clusters by shape (±0.4 kcal/mol):

shape                         neighbours per atom  length × width × height (Å)  energy above the lowest of the shapes tried (kcal/mol)
stack of 4 rings of 12 atoms  3.5                  10.2 × 10.1 × 8.1            93.4
stack of 8 rings of 6 atoms   3.8                  18.8 × 5.5 × 4.8             48.5
block of 2 × 4 × 6 atoms      4.2                  13.7 × 8.3 × 2.9             15.2
block of 3 × 4 × 4 atoms      4.3                  8.4 × 8.4 × 5.6              0.0
stack of 6 rings of 8 atoms   3.7                  13.5 × 6.6 × 6.6             62.2

Lowest (Å):
Rb 0.189 0.211 0.213
F 0.116 0.177 2.816
Rb 0.067 0.103 5.570
F 0.203 0.315 8.155
F 0.113 2.813 0.183
Rb -0.002 2.890 2.896
F 0.054 2.838 5.633
Rb 0.064 2.900 8.370
Rb 0.068 5.565 0.101
F 0.059 5.626 2.837
Rb -0.012 5.573 5.573
F 0.106 5.656 8.287
F 0.199 8.150 0.310
Rb 0.063 8.360 2.896
F 0.110 8.287 5.649
Rb 0.182 8.259 8.252
F 2.822 0.160 0.160
Rb 2.820 0.037 2.910
F 2.819 0.090 5.615
Rb 2.818 0.096 8.372
Rb 2.817 2.911 0.054
F 2.814 2.817 2.826
Rb 2.810 2.845 5.621
F 2.814 2.856 8.377
F 2.819 5.614 0.091
Rb 2.816 5.620 2.846
F 2.807 5.644 5.643
Rb 2.810 5.561 8.415
Rb 2.815 8.373 0.091
F 2.815 8.374 2.850
Rb 2.814 8.418 5.553
F 2.815 8.311 8.303
Rb 5.456 0.216 0.214
F 5.523 0.178 2.818
Rb 5.571 0.106 5.574
F 5.434 0.318 8.159
F 5.521 2.818 0.186
Rb 5.628 2.891 2.899
F 5.568 2.840 5.635
Rb 5.564 2.904 8.371
Rb 5.572 5.569 0.106
F 5.573 5.627 2.841
Rb 5.623 5.573 5.577
F 5.514 5.657 8.290
F 5.430 8.154 0.313
Rb 5.566 8.363 2.898
F 5.518 8.287 5.651
Rb 5.448 8.260 8.253